## Computed bond lengths and angles (gas phase, atoms numbered as in the SMILES, hydrogens last)

### CO[C@](O)(C[C@H]1CO1)B(O)O

bond	length (Å)
C1-O2	1.414
O2-C3	1.423
C3-O4	1.414
C3-C5	1.528
C5-C6	1.500
C6-C7	1.461
C7-O8	1.435
C3-B9	1.613
B9-O10	1.368
B9-O11	1.345
O8-C6	1.445

angle	value (degrees)
C1-O2-C3	114.5
O2-C3-O4	110.8
O2-C3-C5	104.4
O2-C3-B9	111.5
O4-C3-C5	105.8
O4-C3-B9	109.6
C5-C3-B9	114.5
C3-C5-C6	114.4
C5-C6-C7	121.2
C5-C6-O8	116.9
C7-C6-O8	59.2
C6-C7-O8	59.9
C7-O8-C6	61.0
C3-B9-O10	115.1

### CO[C@](O)(C[C@H]1CO1)C1CC1

bond	length (Å)
C1-O2	1.418
O2-C3	1.420
C3-O4	1.399
C3-C5	1.529
C5-C6	1.507
C6-C7	1.460
C7-O8	1.443
C3-C9	1.511
C9-C10	1.501
C10-C11	1.501
O8-C6	1.442
C11-C9	1.501

angle	value (degrees)
C1-O2-C3	114.7
O2-C3-O4	111.4
O2-C3-C5	105.5
O2-C3-C9	110.7
O4-C3-C5	111.6
O4-C3-C9	107.9
C5-C3-C9	109.7
C3-C5-C6	117.5
C5-C6-C7	125.8
C5-C6-O8	117.7
C7-C6-O8	59.6
C6-C7-O8	59.5
C7-O8-C6	60.8
C3-C9-C10	121.0

### CO[C@](O)(C[C@H]1CO1)OC(C)=O

bond	length (Å)
C1-O2	1.427
O2-C3	1.362
C3-O4	1.377
C3-C5	1.518
C5-C6	1.501
C6-C7	1.458
C7-O8	1.432
C3-O9	1.474
O9-C10	1.337
C10-C11	1.497
C10=O12	1.213
O8-C6	1.430

angle	value (degrees)
C1-O2-C3	115.5
O2-C3-O4	110.0
O2-C3-C5	108.1
O2-C3-O9	105.9
O4-C3-C5	114.7
O4-C3-O9	109.7
C5-C3-O9	108.0
C3-C5-C6	111.8
C5-C6-C7	121.0
C5-C6-O8	115.0
C7-C6-O8	59.4
C6-C7-O8	59.3
C7-O8-C6	61.3
C3-O9-C10	118.7